Calculated enthalpies of isomers (gas phase, 298.15 K):

C11H14F3N3O (±1.2 kJ/mol):

isomer                             enthalpy above the lowest of these (kJ/mol)
CC(C)(C)Cc1cnnc(C(F)(F)F)c1/C=N\O  1
CC(C)(C)Cc1cnnc(C(F)(F)F)c1/C=N/O  0

C4H6N4O (±1.7 kJ/mol):

isomer                   enthalpy above the lowest of these (kJ/mol)
[N-]=[N+]=NC(=O)/C=C/CN  290
CC(=O)N/C=C\N=[N+]=[N-]  257
CC(=O)Nn1ccnn1           255
NCc1cc(O)nnn1            251
CC(=O)c1nnnn1C           222
Cc1ncnc(NO)n1            203
CC(=O)Nc1nc[nH]n1        70
NC(=O)c1cc(N)[nH]n1      69
NC(=O)c1cc(N)n[nH]1      65
Nc1c[nH]c(=O)nc1N        28
NC(=O)c1nc(N)c[nH]1      3
NC(=O)c1c[nH]c(N)n1      0

C3H5F3N2O2S (±2 kJ/mol):

isomer                     enthalpy above the lowest of these (kJ/mol)
CONC(=S)NOC(F)(F)F         331
OCNC(=S)NOC(F)(F)F         125
CSNC(=O)NOC(F)(F)F         119
C[S@@](=O)NC(=O)NC(F)(F)F  0

C15H20FN3O3 (±4 kJ/mol):

isomer                                             enthalpy above the lowest of these (kJ/mol)
CCC(C)(C)c1cc(/C=N\OC(=O)N[C@@H]2CCO2)cnc1F        168
COC(=O)[C@@]1(/C=N/O)CN[C@H](NCc2ccccc2)C[C@@H]1F  148
COc1cc(F)c2c(c1NC(=O)N[C@@H]1CCCN1)OC[C@@H]2C      0

C8H8N4O2S (±1 kJ/mol):

isomer                      enthalpy above the lowest of these (kJ/mol)
CCC(=O)N(C#N)c1cnsc1/C=N/O  5
CCC(=O)N(C#N)c1cnsc1/C=N\O  0

C10H14O (±2 kJ/mol):

isomer                     enthalpy above the lowest of these (kJ/mol)
C=CO[C@@H](C=C)/C=C/C1CC1  271
C=CCC(=O)/C=C/CC1CC1       174
C/C=C/C=C/C=C/CC(C)=O      96
O=C1C=CC[C@@H](C2CCC2)C1   69
COCCCc1ccccc1              17
CC(C)OCc1ccccc1            0

C4H10ClNO (±1.4 kJ/mol):

isomer             enthalpy above the lowest of these (kJ/mol)
CN(C)COCCl         75
COC[C@@H](N)CCl    47
CN(C)[C@@H](Cl)CO  32
NCC[C@@H](Cl)CO    0

C14H20N4OS (±1.3 kJ/mol):

isomer                                               enthalpy above the lowest of these (kJ/mol)
NC(=O)[C@@H]1CC[C@@H]2CCNC[C@H]2[C@H]1/C=N\c1cncs1   16
NC(=O)[C@@H]1CC[C@H]2CCNC[C@@H]2[C@@H]1/C=N\c1cncs1  14
NC(=O)[C@@H]1CC[C@@H]2CCNC[C@@H]2[C@H]1/C=N\c1cncs1  8
NC(=O)[C@@H]1CC[C@@H]2CCNC[C@H]2[C@H]1/C=N/c1cncs1   0